Conformers of NCc1ccc(NCc2cccnc2/C=N/c2nnno2)cc1, computed (isolated molecules, atoms numbered as in the SMILES, hydrogens last, ±0.4 kJ/mol)

| conformer | shape | relative energy (kJ/mol) |
| --- | --- | --- |
| 1 | H24-N1-C2-C3 178°; N1-C2-C3-C4 -43°; C5-C6-N7-C8 -37°; C6-N7-C8-C9 -56°; N7-C8-C9-C10 109°; hydrogen bond N7-H···N16 2.20 Å | 0.00 |
| 2 | H24-N1-C2-C3 64°; N1-C2-C3-C4 -138°; C5-C6-N7-C8 163°; C6-N7-C8-C9 87°; N7-C8-C9-C10 2° | 0.48 |
| 3 | H24-N1-C2-C3 178°; N1-C2-C3-C4 -46°; C5-C6-N7-C8 148°; C6-N7-C8-C9 -57°; N7-C8-C9-C10 110°; hydrogen bond N7-H···N16 2.20 Å | 0.61 |
| 4 | H24-N1-C2-C3 57°; N1-C2-C3-C4 88°; C5-C6-N7-C8 36°; C6-N7-C8-C9 57°; N7-C8-C9-C10 -110°; hydrogen bond N7-H···N16 2.22 Å | 1.34 |
| 5 | H24-N1-C2-C3 -65°; N1-C2-C3-C4 -45°; C5-C6-N7-C8 11°; C6-N7-C8-C9 70°; N7-C8-C9-C10 2° | 3.71 |